# Computed conformers (isolated molecules, atoms numbered as in the SMILES, hydrogens last, ±0.004 eV)

## CN[C@H]1[C@@H](C(C)(C)C)c2ncc(C(F)(F)F)cc2[C@H]1C(N)=O

{"conformer": "1", "shape": "C1-N2-C3-C4 -62°; C3-C4-C5-C6 -46°; C11-C12-C13-F14 -88°; C18-C19-C20-N21 136°; C19-C20-N21-H41 -24°; hydrogen bond N21-H···N2 2.01 Å", "energy_above_the_lowest_ev": 0.000}
{"conformer": "2", "shape": "C1-N2-C3-C4 -62°; C3-C4-C5-C6 77°; C11-C12-C13-F14 -180°; C18-C19-C20-N21 137°; C19-C20-N21-H41 -26°; hydrogen bond N21-H···N2 2.01 Å", "energy_above_the_lowest_ev": 0.005}
{"conformer": "3", "shape": "C1-N2-C3-C4 148°; C3-C4-C5-C6 -41°; C11-C12-C13-F14 -161°; C18-C19-C20-N21 43°; C19-C20-N21-H41 170°", "energy_above_the_lowest_ev": 0.044}
{"conformer": "4", "shape": "C1-N2-C3-C4 154°; C3-C4-C5-C6 79°; C11-C12-C13-F14 153°; C18-C19-C20-N21 -146°; C19-C20-N21-H41 3°", "energy_above_the_lowest_ev": 0.068}
{"conformer": "5", "shape": "C1-N2-C3-C4 78°; C3-C4-C5-C6 49°; C11-C12-C13-F14 -76°; C18-C19-C20-N21 173°; C19-C20-N21-H41 -14°; hydrogen bond N21-H···N2 2.11 Å", "energy_above_the_lowest_ev": 0.097}

## N#Cc1ccc([SiH2]OCC(F)F)cc1

{"conformer": "1", "shape": "C5-C6-Si7-O8 -97°; C6-Si7-O8-C9 36°; Si7-O8-C9-C10 82°; O8-C9-C10-F11 177°", "energy_above_the_lowest_ev": 0.000}
{"conformer": "2", "shape": "C5-C6-Si7-O8 140°; C6-Si7-O8-C9 -55°; Si7-O8-C9-C10 147°; O8-C9-C10-F11 174°", "energy_above_the_lowest_ev": 0.005}
{"conformer": "3", "shape": "C5-C6-Si7-O8 34°; C6-Si7-O8-C9 -151°; Si7-O8-C9-C10 -84°; O8-C9-C10-F11 -177°", "energy_above_the_lowest_ev": 0.022}
{"conformer": "4", "shape": "C5-C6-Si7-O8 -116°; C6-Si7-O8-C9 62°; Si7-O8-C9-C10 178°; O8-C9-C10-F11 -68°", "energy_above_the_lowest_ev": 0.039}
{"conformer": "5", "shape": "C5-C6-Si7-O8 -77°; C6-Si7-O8-C9 -37°; Si7-O8-C9-C10 -75°; O8-C9-C10-F11 -57°", "energy_above_the_lowest_ev": 0.041}

## C=C[C@H](Cc1ccccc1)OC/C=C/C1CCC1

{"conformer": "1", "shape": "C1-C2-C3-C4 -122°; C2-C3-C4-C5 168°; C3-C4-C5-C6 -102°; C2-C3-O11-C12 -81°; C3-O11-C12-C13 -74°", "energy_above_the_lowest_ev": 0.000}
{"conformer": "2", "shape": "C1-C2-C3-C4 -118°; C2-C3-C4-C5 173°; C3-C4-C5-C6 -86°; C2-C3-O11-C12 -89°; C3-O11-C12-C13 -82°", "energy_above_the_lowest_ev": 0.011}
{"conformer": "3", "shape": "C1-C2-C3-C4 -115°; C2-C3-C4-C5 68°; C3-C4-C5-C6 -105°; C2-C3-O11-C12 -72°; C3-O11-C12-C13 -69°", "energy_above_the_lowest_ev": 0.057}
{"conformer": "4", "shape": "C1-C2-C3-C4 106°; C2-C3-C4-C5 -61°; C3-C4-C5-C6 -80°; C2-C3-O11-C12 -78°; C3-O11-C12-C13 177°", "energy_above_the_lowest_ev": 0.091}
{"conformer": "5", "shape": "C1-C2-C3-C4 -105°; C2-C3-C4-C5 69°; C3-C4-C5-C6 77°; C2-C3-O11-C12 -158°; C3-O11-C12-C13 179°", "energy_above_the_lowest_ev": 0.128}

## NNC(=O)NO

{"conformer": "1", "shape": "H7-N1-N2-C3 -30°; N1-N2-C3-O4 -10°; N2-C3-N5-O6 -25°; C3-N5-O6-H11 122°", "energy_above_the_lowest_ev": 0.000}
{"conformer": "2", "shape": "H7-N1-N2-C3 -28°; N1-N2-C3-O4 -9°; N2-C3-N5-O6 173°; C3-N5-O6-H11 0°; hydrogen bond O6-H···O4 1.94 Å", "energy_above_the_lowest_ev": 0.093}
{"conformer": "3", "shape": "H7-N1-N2-C3 98°; N1-N2-C3-O4 -172°; N2-C3-N5-O6 163°; C3-N5-O6-H11 11°; hydrogen bond O6-H···O4 1.95 Å", "energy_above_the_lowest_ev": 0.094}
{"conformer": "4", "shape": "H7-N1-N2-C3 -27°; N1-N2-C3-O4 -13°; N2-C3-N5-O6 19°; C3-N5-O6-H11 63°", "energy_above_the_lowest_ev": 0.116}
{"conformer": "5", "shape": "H7-N1-N2-C3 -35°; N1-N2-C3-O4 163°; N2-C3-N5-O6 -169°; C3-N5-O6-H11 -4°; hydrogen bond O6-H···O4 1.91 Å", "energy_above_the_lowest_ev": 0.150}

## CN[C@H](C)Oc1cc(C(=O)OCc2nnon2)on1

{"conformer": "1", "shape": "C1-N2-C3-C4 62°; N2-C3-O5-C6 -66°; C3-O5-C6-C7 -180°; C7-C8-C9-O10 -179°; C8-C9-O11-C12 179°", "energy_above_the_lowest_ev": 0.000}
{"conformer": "2", "shape": "C1-N2-C3-C4 -179°; N2-C3-O5-C6 -154°; C3-O5-C6-C7 176°; C7-C8-C9-O10 1°; C8-C9-O11-C12 180°", "energy_above_the_lowest_ev": 0.013}
{"conformer": "3", "shape": "C1-N2-C3-C4 58°; N2-C3-O5-C6 -157°; C3-O5-C6-C7 178°; C7-C8-C9-O10 -178°; C8-C9-O11-C12 -179°", "energy_above_the_lowest_ev": 0.089}
{"conformer": "4", "shape": "C1-N2-C3-C4 58°; N2-C3-O5-C6 -155°; C3-O5-C6-C7 178°; C7-C8-C9-O10 3°; C8-C9-O11-C12 179°", "energy_above_the_lowest_ev": 0.090}
{"conformer": "5", "shape": "C1-N2-C3-C4 59°; N2-C3-O5-C6 -156°; C3-O5-C6-C7 178°; C7-C8-C9-O10 -1°; C8-C9-O11-C12 -178°", "energy_above_the_lowest_ev": 0.098}

## C=C[C@H]1C[C@H]2[C@H](CCS1)CC[C@](F)(OC)C[C@H]2B(O)OC(N)=O

{"conformer": "1", "shape": "C1-C2-C3-C4 124°; C11-C12-O14-C15 179°; C16-C17-B18-O19 150°; C17-B18-O19-H46 176°; C17-B18-O20-C21 -177°; hydrogen bond O19-H···O23 1.81 Å", "energy_above_the_lowest_ev": 0.000}
{"conformer": "2", "shape": "C1-C2-C3-C4 -29°; C11-C12-O14-C15 57°; C16-C17-B18-O19 -171°; C17-B18-O19-H46 180°; C17-B18-O20-C21 180°; hydrogen bond O19-H···O23 1.83 Å", "energy_above_the_lowest_ev": 0.051}
{"conformer": "3", "shape": "C1-C2-C3-C4 109°; C11-C12-O14-C15 51°; C16-C17-B18-O19 127°; C17-B18-O19-H46 178°; C17-B18-O20-C21 -16°", "energy_above_the_lowest_ev": 0.172}
{"conformer": "4", "shape": "C1-C2-C3-C4 102°; C11-C12-O14-C15 52°; C16-C17-B18-O19 -108°; C17-B18-O19-H46 0°; C17-B18-O20-C21 -163°", "energy_above_the_lowest_ev": 0.352}
{"conformer": "5", "shape": "C1-C2-C3-C4 -17°; C11-C12-O14-C15 176°; C16-C17-B18-O19 -132°; C17-B18-O19-H46 -6°; C17-B18-O20-C21 174°; hydrogen bond N22-H···O19 1.97 Å", "energy_above_the_lowest_ev": 0.357}